**Enthalpies of isomers (computed, gas phase, 298.15 K)**

C15H21N3O (±0.04 eV)

isomer: relative enthalpy (eV)
CC(=O)N[C@@]1(/C=N/c2ccccc2)CCCCNC1: 1.220
O=C(Nc1cccc2c1CCC2)N[C@@H]1CCCCN1: 0.012
Cc1ccc(NC(=O)N2C[C@H]3CCCC[C@H]3C2)nc1: 0.000
CN[C@@H]1CCCc2cc(N(C)CC#N)c(OC)cc21: 2.345
O=C(N[C@@H]1NCCc2cnccc21)C1CCCCC1: 0.411
O=C(N[C@@H]1CCCN[C@@H]2CCC[C@@H]21)c1cccnc1: 0.735
c1cc2c(nn1)[C@@H](O[C@]13CCCC[C@@H]1CCC3)CN2: 2.239
C=Cc1cccc(NN)c1NC(=O)C1CCCCC1: 1.723

C7H9NO4 (±0.01 eV)

C=CCC(=O)O/N=C\OC(C)=O: 0.000
C=CCC(=O)O/N=C/OC(C)=O: 0.048

C6H11F3N4O (±0.01 eV)

NN[C@@H]1N[C@@H]2CN[C@H]2[C@@H]1OC(F)(F)F: 1.203
NN[C@@H]1N[C@@H]2CN[C@@H]2[C@H]1OC(F)(F)F: 0.000
NN[C@@H]1N[C@@H]2CN[C@H]2[C@H]1OC(F)(F)F: 1.199

C17H24N2O2 (±0.013 eV)

O[C@@H]([C@H]1CNC[C@@H]2CCCO[C@@H]21)[C@@H]1Cc2ccccc2N1: 0.231
O[C@@H]([C@@H]1CNC[C@H]2CCCO[C@H]21)[C@@H]1Cc2ccccc2N1: 0.000
O[C@@H]([C@@H]1CNC[C@@H]2CCCO[C@@H]21)[C@H]1Cc2ccccc2N1: 0.011
O[C@@H]([C@@H]1CNC[C@@H]2CCCO[C@H]21)[C@@H]1Cc2ccccc2N1: 0.070